**Calculated geometry (isolated molecules, Å, at the energy minimum)**

Oc1ccc(/C=N/c2[nH]nnc2OC(F)(F)F)s1, C8H5F3N4O2S

23
Oc1ccc(/C=N/c2[nH]nnc2OC(F)(F)F)s1 C8H5F3N4O2S
C -3.8656 -0.3664 -0.1813
F 1.5166 1.4811 2.0112
C 2.2401 2.3239 1.2706
N 0.7812 -0.9316 -0.3925
O -4.5433 -2.7278 -0.1232
F 1.6806 3.5168 1.3263
O 2.2568 1.9494 -0.0355
C -1.5420 -0.4760 -0.2822
H -5.4287 -2.3566 -0.0860
N 4.0934 0.5037 -0.4599
S -1.9861 -2.1485 -0.2425
C -3.6504 -1.7190 -0.1745
H -2.5667 1.4204 -0.2572
H -4.8441 0.0871 -0.1425
F 3.4484 2.3852 1.8011
C -0.1715 -0.0664 -0.3499
N 4.2846 -0.7622 -0.7253
C 2.0818 -0.4821 -0.4477
C -2.6433 0.3433 -0.2430
C 2.7760 0.7024 -0.2845
N 3.0835 -1.3505 -0.7126
H 2.9938 -2.3350 -0.8974
H 0.0049 1.0089 -0.3713

Rotational constants (GHz): 0.727, 0.191, 0.159

Oc1ccc(/C=N\c2[nH]nnc2OC(F)(F)F)s1, C8H5F3N4O2S

23
Oc1ccc(/C=N\c2[nH]nnc2OC(F)(F)F)s1 C8H5F3N4O2S
C -0.9210 -1.4647 0.8724
C 1.3506 -0.2697 2.8775
N 0.8278 -2.8407 1.1101
O 1.2591 -0.5407 1.5495
H 0.2924 3.1790 -3.0982
H -1.4769 2.9625 -1.1575
C -1.7200 0.6060 0.2181
N -0.1797 -3.5710 0.7271
N -1.2382 -2.7493 0.6006
F 2.1975 0.7315 3.0135
C 0.8562 1.1363 -2.6496
C -0.7778 0.9530 -0.8185
H -2.4609 1.3827 0.3929
N -1.8638 -0.4543 0.9303
S 0.4134 -0.0898 -1.5292
H 2.0120 1.6080 -4.0706
O 1.8311 0.8360 -3.5280
F 0.1756 0.0923 3.3894
C 0.1471 2.2978 -2.4928
F 1.7887 -1.3052 3.5774
C -0.7930 2.1781 -1.4475
C 0.4110 -1.5628 1.2137
H -2.1311 -3.1149 0.3192

Rotational constants (GHz): 0.576, 0.279, 0.250

O=C(/C=C/CO)CCO, C6H10O3

19
O=C(/C=C/CO)CCO C6H10O3
H 1.9074 0.7415 0.9940
H -0.0485 1.4381 -0.5558
H 2.2204 -0.0683 -0.5274
H -3.5444 1.4969 -0.2936
H 2.1903 -1.4268 2.2110
C 2.5954 -1.3000 1.2032
C -2.7523 1.2894 -1.0216
H -2.2348 -0.6502 -0.1250
O -0.0981 -1.6229 0.6985
C -1.8125 0.2998 -0.4328
H 1.6632 -2.8096 0.4940
O 2.5825 -2.5256 0.5000
H -2.6845 3.0954 -1.7288
H 3.6386 -1.0052 1.2953
C -0.5051 0.5037 -0.2611
C 0.3503 -0.5466 0.3398
C 1.8172 -0.2188 0.4781
O -2.0558 2.4695 -1.3685
H -3.2294 0.8398 -1.8994

Rotational constants (GHz): 5.073, 0.618, 0.571